Bond dissociation enthalpies (calculated, isolated molecules, 298.15 K, ±0.5 kcal/mol)

COC(=O)c1ccco1:

| bond | radicals formed | bond dissociation enthalpy (kcal/mol) |
| --- | --- | --- |
| C-O | [CH3] + [O]C(=O)c1ccco1 | 88.6 |
| C-H | [CH2]OC(=O)c1ccco1 + [H] | 99.3 |
| C-O | C[O] + O=[C]c1ccco1 | 99.6 |
| C-C | CO[C]=O + [c]1ccco1 | 113.8 |
| C-H | COC(=O)c1cc[c]o1 + [H] | 119.8 |
| C-H | COC(=O)c1c[c]co1 + [H] | 120.3 |
| C-H | COC(=O)c1[c]cco1 + [H] | 120.8 |

CC(=O)c1ccc(N[N+](=O)[O-])cc1:

| bond | radicals formed | bond dissociation enthalpy (kcal/mol) |
| --- | --- | --- |
| N-N | CC(=O)c1ccc([NH])cc1 + O=[N+][O-] | 34.1 |
| C-C | [CH3] + O=[C]c1ccc(N[N+](=O)[O-])cc1 | 85.6 |
| N-H | CC(=O)c1ccc([N][N+](=O)[O-])cc1 + [H] | 88.2 |
| C-H | [CH2]C(=O)c1ccc(N[N+](=O)[O-])cc1 + [H] | 96.7 |
| C-C | C[C]=O + O=[N+]([O-])Nc1cc[c]cc1 | 98.3 |
| C-N | CC(=O)c1cc[c]cc1 + [NH][N+](=O)[O-] | 102.4 |
| C-H | CC(=O)c1[c]cc(N[N+](=O)[O-])cc1 + [H] | 112.3 |
| C-H | CC(=O)c1c[c]c(N[N+](=O)[O-])cc1 + [H] | 113.4 |

CN(C)c1cc(S(C)(=O)=O)on1:

| bond | radicals formed | bond dissociation enthalpy (kcal/mol) |
| --- | --- | --- |
| C-S | CN(C)c1cc([S](=O)=O)on1 + [CH3] | 74.1 |
| C-N | [CH3] + C[N]c1cc(S(C)(=O)=O)on1 | 76.7 |
| C-S | CN(C)c1c[c]on1 + C[S](=O)=O | 82.3 |
| C-H | [CH2]N(C)c1cc(S(C)(=O)=O)on1 + [H] | 92.6 |
| C-N | C[N]C + CS(=O)(=O)c1c[c]no1 | 104.3 |
| C-H | [CH2]S(=O)(=O)c1cc(N(C)C)no1 + [H] | 104.7 |
| C-H | CN(C)c1[c]c(S(C)(=O)=O)on1 + [H] | 121.9 |

O=C(O)C(F)Cl:

| bond | radicals formed | bond dissociation enthalpy (kcal/mol) |
| --- | --- | --- |
| C-Cl | O=C(O)[CH]F + [Cl] | 74.3 |
| C-C | O=[C]O + F[CH]Cl | 84.9 |
| C-H | O=C(O)[C](F)Cl + [H] | 91.6 |
| C-F | O=C(O)[CH]Cl + [F] | 100.6 |
| C-O | O=[C]C(F)Cl + [OH] | 108.4 |
| O-H | [O]C(=O)C(F)Cl + [H] | 111.8 |

CCOCC(C)c1ncnn1CCc1ncc[nH]1:

| bond | radicals formed | bond dissociation enthalpy (kcal/mol) |
| --- | --- | --- |
| C-C | [CH2]OCC + C[CH]c1ncnn1CCc1ncc[nH]1 | 75.6 |
| C-C | [CH2]n1ncnc1C(C)COCC + [CH2]c1ncc[nH]1 | 76.7 |
| C-C | CCOC[CH]c1ncnn1CCc1ncc[nH]1 + [CH3] | 81.7 |
| C-O | [CH2]C + CC(C[O])c1ncnn1CCc1ncc[nH]1 | 84.9 |
| C-C | [CH3] + [CH2]OCC(C)c1ncnn1CCc1ncc[nH]1 | 86.3 |
| C-O | CC[O] + [CH2]C(C)c1ncnn1CCc1ncc[nH]1 | 86.6 |
| C-H | CCOCC(C)c1ncnn1C[CH]c1ncc[nH]1 + [H] | 89.5 |
| C-H | CCOC[C](C)c1ncnn1CCc1ncc[nH]1 + [H] | 89.6 |
| C-H | CCOCC(C)c1ncnn1[CH]Cc1ncc[nH]1 + [H] | 93.7 |
| N-H | CCOCC(C)c1ncnn1CCC1=NC=C[N]1 + [H] | 94.5 |
| C-H | CCO[CH]C(C)c1ncnn1CCc1ncc[nH]1 + [H] | 95.0 |
| C-H | C[CH]OCC(C)c1ncnn1CCc1ncc[nH]1 + [H] | 95.5 |
| C-N | CCOCC(C)C1=NC=N[N]1 + [CH2]Cc1ncc[nH]1 | 97.9 |
| C-H | [CH2]COCC(C)c1ncnn1CCc1ncc[nH]1 + [H] | 102.0 |
| C-H | [CH2]C(COCC)c1ncnn1CCc1ncc[nH]1 + [H] | 102.2 |
| C-C | C[CH]COCC + [c]1ncnn1CCc1ncc[nH]1 | 112.9 |
| C-C | [CH2]Cn1ncnc1C(C)COCC + [c]1ncc[nH]1 | 114.0 |
| C-H | CCOCC(C)c1n[c]nn1CCc1ncc[nH]1 + [H] | 116.2 |
| C-H | CCOCC(C)c1ncnn1CCc1n[c]c[nH]1 + [H] | 117.4 |
| C-H | CCOCC(C)c1ncnn1CCc1nc[c][nH]1 + [H] | 120.0 |

CC(=O)OC(C)(C)CO:

| bond | radicals formed | bond dissociation enthalpy (kcal/mol) |
| --- | --- | --- |
| C-C | C[C](C)OC(C)=O + [CH2]O | 87.5 |
| C-C | C[C](CO)OC(C)=O + [CH3] | 89.4 |
| C-O | CC([O])=O + C[C](C)CO | 90.6 |
| C-H | CC(=O)OC(C)(C)[CH]O + [H] | 93.0 |
| C-C | [CH3] + CC(C)(CO)O[C]=O | 93.5 |
| C-O | [CH2]C(C)(C)OC(C)=O + [OH] | 96.8 |
| C-H | [CH2]C(=O)OC(C)(C)CO + [H] | 98.6 |
| C-O | C[C]=O + CC(C)([O])CO | 99.2 |
| C-H | [CH2]C(C)(CO)OC(C)=O + [H] | 102.7 |
| O-H | CC(=O)OC(C)(C)C[O] + [H] | 106.7 |

COC(=O)c1ccnc(Cl)c1:

| bond | radicals formed | bond dissociation enthalpy (kcal/mol) |
| --- | --- | --- |
| C-O | [CH3] + [O]C(=O)c1ccnc(Cl)c1 | 89.5 |
| C-Cl | COC(=O)c1c[c]ncc1 + [Cl] | 92.8 |
| C-H | [CH2]OC(=O)c1ccnc(Cl)c1 + [H] | 99.6 |
| C-O | C[O] + O=[C]c1ccnc(Cl)c1 | 102.1 |
| C-C | CO[C]=O + Clc1c[c]ccn1 | 105.9 |
| C-H | COC(=O)c1c[c]nc(Cl)c1 + [H] | 108.8 |
| C-H | COC(=O)c1[c]cnc(Cl)c1 + [H] | 115.5 |
| C-H | COC(=O)c1[c]c(Cl)ncc1 + [H] | 115.6 |